Heats of reaction (calculated, isolated molecules, 298.15 K, from a machine-learned potential, ±3 kJ/mol):

reaction	type	ΔH (kJ/mol)	ΔG (kJ/mol)
CP(C)c1[nH]ncc1[N+](=O)[O-] + water (O) = CP(C)c1ccn[nH]1 + nitric acid (O[N+](=O)[O-])	reverse of the nitration of the aromatic ring with nitric acid	119.7	111.1
CP(C)c1cc([N+](=O)[O-])n[nH]1 + water (O) = CP(C)c1ccn[nH]1 + nitric acid (O[N+](=O)[O-])	reverse of the nitration of the aromatic ring with nitric acid	111.7	106.4
CP(C)c1[nH]ncc1Cl + hydrogen chloride (Cl) = CP(C)c1ccn[nH]1 + chlorine (ClCl)	reverse of the chlorination of the aromatic ring	112.7	109.9
CP(CCl)c1ccn[nH]1 + hydrogen chloride (Cl) = CP(C)c1ccn[nH]1 + chlorine (ClCl)	reverse of the chlorination of a saturated carbon	113.2	109.8